Calculated reaction enthalpies from bond strengths (gas phase, 298.15 K, bond dissociation enthalpies in kJ/mol, from a machine-learned potential, ±2 kJ/mol):

C=CC1CCCNC1C(C)C + C (methane) → CC(C)C1NCCCC1C + C=C (ethylene)
Broken: C-C in C=CC1CCCNC1C(C)C 422.1, C-H in C (methane) 438.0
Formed: C-C in CC(C)C1NCCCC1C 374.5, C-H in C=C (ethylene) 462.1
ΔH = 860.1 - 836.6 = 23.5 kJ/mol